Conformers, calculated (gas phase, atoms numbered as in the SMILES, hydrogens last, ±0.4 kJ/mol)

C#CCC(C)(C)C(F)(F)F

{"conformer": "1", "shape": "C2-C3-C4-C5 -61°; C3-C4-C7-F8 -60°", "delta_e_kj_per_mol": 0.0}
{"conformer": "2", "shape": "C2-C3-C4-C5 -52°; C3-C4-C7-F8 55°", "delta_e_kj_per_mol": 7.3}

19
C#CCC(C)(C)C(F)(F)F conformer 1, 0.0 kJ/mol
C -0.37 -2.62 -1.67
C -0.73 -1.63 -1.09
C -1.15 -0.43 -0.37
C 0.05 0.34 0.22
C 0.80 -0.51 1.23
C 0.98 0.82 -0.89
C -0.51 1.56 0.94
F -1.20 2.37 0.11
F 0.45 2.31 1.49
F -1.35 1.23 1.92
H -0.07 -3.50 -2.19
H -1.83 -0.71 0.43
H -1.70 0.22 -1.05
H 0.14 -0.86 2.03
H 1.20 -1.39 0.72
H 1.62 0.04 1.67
H 1.38 -0.05 -1.41
H 1.81 1.38 -0.48
H 0.46 1.44 -1.61

19
C#CCC(C)(C)C(F)(F)F conformer 2, 7.3 kJ/mol
C 2.45 1.12 1.71
C 1.87 0.44 0.91
C 1.19 -0.42 -0.06
C -0.33 -0.18 -0.23
C -1.03 -0.21 1.12
C -0.88 -1.28 -1.14
C -0.57 1.16 -0.90
F 0.08 1.26 -2.06
F -1.87 1.34 -1.16
F -0.19 2.19 -0.14
H 2.96 1.73 2.41
H 1.31 -1.46 0.26
H 1.68 -0.33 -1.03
H -2.11 -0.08 1.00
H -0.86 -1.18 1.60
H -0.66 0.57 1.78
H -0.37 -1.29 -2.10
H -0.72 -2.25 -0.66
H -1.94 -1.15 -1.31

C#CCC(C)(C)C1CC1

{"conformer": "1", "shape": "C2-C3-C4-C5 -60°; C3-C4-C7-C8 -157°", "delta_e_kj_per_mol": 0.0}
{"conformer": "2", "shape": "C2-C3-C4-C5 60°; C3-C4-C7-C8 -151°", "delta_e_kj_per_mol": 0.3}
{"conformer": "3", "shape": "C2-C3-C4-C5 -60°; C3-C4-C7-C8 -37°", "delta_e_kj_per_mol": 3.2}
{"conformer": "4", "shape": "C2-C3-C4-C5 46°; C3-C4-C7-C8 -49°", "delta_e_kj_per_mol": 6.3}

C#CCC(C)(C)OC

{"conformer": "1", "shape": "C2-C3-C4-C5 -62°; C3-C4-O7-C8 180°", "delta_e_kj_per_mol": 0.0}
{"conformer": "2", "shape": "C2-C3-C4-C5 -64°; C3-C4-O7-C8 -74°", "delta_e_kj_per_mol": 2.0}
{"conformer": "3", "shape": "C2-C3-C4-C5 -63°; C3-C4-O7-C8 53°", "delta_e_kj_per_mol": 3.0}
{"conformer": "4", "shape": "C2-C3-C4-C5 42°; C3-C4-O7-C8 59°", "delta_e_kj_per_mol": 6.1}

C#CCC(C)(C)c1ccccc1

{"conformer": "1", "shape": "C2-C3-C4-C5 -60°; C3-C4-C7-C8 -116°", "delta_e_kj_per_mol": 0.0}
{"conformer": "2", "shape": "C2-C3-C4-C5 63°; C3-C4-C7-C8 -58°", "delta_e_kj_per_mol": 0.7}

C=CC(C)(C)CC#N

{"conformer": "1", "shape": "C1-C2-C3-C4 -123°; C2-C3-C6-C7 177°", "delta_e_kj_per_mol": 0.0}
{"conformer": "2", "shape": "C1-C2-C3-C4 -120°; C2-C3-C6-C7 -180°", "delta_e_kj_per_mol": 0.6}
{"conformer": "3", "shape": "C1-C2-C3-C4 -122°; C2-C3-C6-C7 59°", "delta_e_kj_per_mol": 0.6}
{"conformer": "4", "shape": "C1-C2-C3-C4 -126°; C2-C3-C6-C7 -66°", "delta_e_kj_per_mol": 2.8}

19
C=CC(C)(C)CC#N conformer 1, 0.0 kJ/mol
C 0.71 -1.03 -2.14
C -0.24 -0.77 -1.25
C -0.06 -0.08 0.08
C -0.59 -1.00 1.18
C 1.38 0.30 0.36
C -0.93 1.20 0.02
C -0.92 1.95 1.28
N -0.89 2.51 2.29
H 1.75 -0.75 -1.98
H 0.48 -1.54 -3.06
H -1.26 -1.08 -1.47
H 0.01 -1.91 1.22
H -1.63 -1.28 1.00
H -0.53 -0.51 2.15
H 1.46 0.80 1.32
H 1.78 0.97 -0.40
H 2.01 -0.59 0.39
H -0.57 1.86 -0.77
H -1.97 0.94 -0.21

19
C=CC(C)(C)CC#N conformer 2, 0.6 kJ/mol
C -1.77 -0.51 1.60
C -1.28 0.34 0.70
C -0.02 0.20 -0.11
C 0.89 1.39 0.20
C -0.39 0.23 -1.60
C 0.69 -1.12 0.22
C 1.92 -1.29 -0.55
N 2.89 -1.41 -1.16
H -1.27 -1.44 1.85
H -2.69 -0.30 2.12
H -1.84 1.25 0.50
H 0.38 2.32 -0.01
H 1.18 1.38 1.26
H 1.80 1.34 -0.40
H -1.04 -0.61 -1.85
H 0.50 0.18 -2.22
H -0.92 1.15 -1.84
H 0.04 -1.96 0.01
H 0.94 -1.15 1.28

19
C=CC(C)(C)CC#N conformer 3, 0.6 kJ/mol
C 1.80 -1.25 0.89
C 0.51 -0.96 0.71
C -0.04 0.22 -0.03
C -0.95 1.02 0.91
C 1.04 1.13 -0.59
C -0.88 -0.29 -1.23
C -1.98 -1.16 -0.82
N -2.85 -1.84 -0.47
H 2.59 -0.62 0.50
H 2.09 -2.13 1.45
H -0.24 -1.63 1.13
H -0.36 1.42 1.74
H -1.74 0.40 1.32
H -1.41 1.86 0.38
H 0.59 1.98 -1.11
H 1.69 0.60 -1.29
H 1.66 1.53 0.21
H -1.30 0.56 -1.77
H -0.24 -0.84 -1.91

19
C=CC(C)(C)CC#N conformer 4, 2.8 kJ/mol
C 1.11 -0.66 -1.86
C 1.13 0.07 -0.76
C 0.09 0.11 0.34
C -0.35 1.56 0.56
C 0.73 -0.42 1.63
C -1.13 -0.77 0.03
C -1.92 -0.31 -1.11
N -2.55 0.07 -2.00
H 0.29 -1.33 -2.11
H 1.92 -0.61 -2.57
H 1.97 0.73 -0.58
H 0.50 2.18 0.81
H -0.82 1.97 -0.34
H -1.07 1.62 1.38
H 1.02 -1.46 1.52
H 0.04 -0.33 2.46
H 1.62 0.16 1.87
H -1.78 -0.79 0.90
H -0.81 -1.80 -0.16

C=CC(C)(C)CC(=O)OC

{"conformer": "1", "shape": "C1-C2-C3-C4 3°; C2-C3-C6-C7 57°; C3-C6-C7-O8 75°; C6-C7-O9-C10 177°", "delta_e_kj_per_mol": 0.0}
{"conformer": "2", "shape": "C1-C2-C3-C4 1°; C2-C3-C6-C7 -170°; C3-C6-C7-O8 -76°; C6-C7-O9-C10 -178°", "delta_e_kj_per_mol": 1.7}
{"conformer": "3", "shape": "C1-C2-C3-C4 -122°; C2-C3-C6-C7 -178°; C3-C6-C7-O8 -78°; C6-C7-O9-C10 -178°", "delta_e_kj_per_mol": 1.9}
{"conformer": "4", "shape": "C1-C2-C3-C4 4°; C2-C3-C6-C7 -58°; C3-C6-C7-O8 -4°; C6-C7-O9-C10 180°", "delta_e_kj_per_mol": 2.4}
{"conformer": "5", "shape": "C1-C2-C3-C4 121°; C2-C3-C6-C7 -180°; C3-C6-C7-O8 0°; C6-C7-O9-C10 180°", "delta_e_kj_per_mol": 3.2}